Vibrations, computed (isolated molecules, harmonic)

CO[C@]12S[C@H]1[C@H]1CCCC[C@H]1[C@@H]2OC(F)(F)F, C11H15F3O2S:

Harmonic vibrations (cm^-1): 40, 57, 62, 95, 118, 126, 154, 178, 204, 223, 247, 276, 292, 312, 357, 384, 433, 451, 463, 478, 506, 586, 599, 611, 637, 654, 670, 727, 774, 794, 829, 865, 892, 908, 925, 933, 959, 996, 1037, 1049, 1064, 1072, 1081, 1102, 1122, 1135, 1161, 1174, 1184, 1192, 1215, 1223, 1261, 1268, 1272, 1284, 1311, 1316, 1322, 1344, 1351, 1370, 1375, 1392, 1395, 1398, 1405, 1414, 1483, 1489, 1494, 1499, 1507, 1509, 1514, 3002, 3015, 3025, 3026, 3040, 3041, 3069, 3072, 3080, 3089, 3094, 3101, 3106, 3162, 3180
Zero-point energy: 674 kJ/mol
Entropy at 298.15 K (vibrations below 60 cm^-1 counted as 60): 524.0 J/(mol K)
Rotational constants (GHz): 0.625, 0.347, 0.263

CC(=O)Oc1ncccc1C(=O)O, C8H7NO4:

Harmonic vibrations (cm^-1): 30, 81, 88, 101, 113, 144, 230, 273, 320, 363, 424, 435, 520, 541, 567, 594, 598, 643, 678, 739, 756, 799, 837, 876, 943, 985, 1008, 1030, 1069, 1074, 1099, 1153, 1217, 1228, 1262, 1293, 1308, 1384, 1406, 1477, 1481, 1487, 1490, 1619, 1644, 1802, 1832, 3069, 3148, 3185, 3187, 3216, 3232, 3778
Zero-point energy: 382 kJ/mol
Entropy at 298.15 K (vibrations below 60 cm^-1 counted as 60): 446.4 J/(mol K)
Rotational constants (GHz): 1.172, 0.789, 0.525

O[C@H]1CCCC[C@H]1C1CC1, C9H16O:

Harmonic vibrations (cm^-1): 91, 110, 170, 190, 266, 283, 305, 337, 375, 402, 429, 504, 590, 596, 763, 806, 813, 832, 862, 879, 912, 926, 948, 968, 1011, 1047, 1051, 1069, 1080, 1087, 1100, 1108, 1144, 1156, 1183, 1207, 1226, 1239, 1261, 1276, 1302, 1324, 1332, 1351, 1372, 1384, 1386, 1398, 1436, 1446, 1474, 1488, 1496, 1497, 1510, 1517, 3015, 3018, 3023, 3028, 3031, 3042, 3073, 3078, 3082, 3090, 3141, 3145, 3166, 3227, 3240, 3816
Zero-point energy: 625 kJ/mol
Entropy at 298.15 K (vibrations below 60 cm^-1 counted as 60): 396.9 J/(mol K)
Rotational constants (GHz): 1.893, 1.142, 0.840

O[C@H]1CCCC[C@@H]1C1CC1, C9H16O:

Harmonic vibrations (cm^-1): 95, 102, 160, 176, 249, 303, 334, 346, 378, 424, 452, 468, 497, 562, 780, 804, 827, 846, 862, 888, 909, 928, 954, 978, 1011, 1048, 1062, 1068, 1081, 1102, 1110, 1129, 1142, 1149, 1201, 1207, 1224, 1233, 1266, 1274, 1299, 1310, 1322, 1354, 1372, 1383, 1386, 1398, 1425, 1448, 1474, 1490, 1493, 1497, 1508, 1518, 2953, 2999, 3014, 3020, 3025, 3036, 3072, 3077, 3082, 3093, 3136, 3139, 3145, 3226, 3239, 3826
Zero-point energy: 624 kJ/mol
Entropy at 298.15 K (vibrations below 60 cm^-1 counted as 60): 398.6 J/(mol K)
Rotational constants (GHz): 2.179, 1.001, 0.735

COc1ccc(S(C)(=O)=O)cc1S, C8H10O3S2:

Harmonic vibrations (cm^-1): 32, 63, 110, 130, 137, 165, 199, 216, 226, 262, 271, 281, 331, 369, 402, 440, 449, 497, 519, 555, 594, 655, 719, 733, 777, 827, 861, 916, 934, 960, 975, 978, 1067, 1110, 1137, 1167, 1182, 1193, 1216, 1288, 1300, 1344, 1351, 1379, 1419, 1460, 1463, 1480, 1508, 1517, 1527, 1618, 1629, 2735, 3034, 3060, 3109, 3166, 3167, 3175, 3194, 3212, 3228
Zero-point energy: 449 kJ/mol
Entropy at 298.15 K (vibrations below 60 cm^-1 counted as 60): 482.4 J/(mol K)
Rotational constants (GHz): 1.180, 0.365, 0.298

C[Si](C)(C)[C@H]1CCC=C[C@@H]1C(F)F, C10H18F2Si:

Harmonic vibrations (cm^-1): 40, 58, 71, 120, 134, 145, 160, 165, 172, 179, 200, 221, 223, 248, 294, 322, 382, 412, 496, 518, 554, 591, 624, 676, 695, 698, 704, 715, 755, 768, 794, 857, 859, 863, 880, 916, 947, 989, 1001, 1048, 1075, 1085, 1099, 1120, 1148, 1165, 1182, 1252, 1266, 1287, 1291, 1298, 1305, 1328, 1346, 1374, 1386, 1388, 1426, 1433, 1455, 1457, 1459, 1468, 1471, 1475, 1486, 1505, 1703, 3009, 3009, 3014, 3021, 3025, 3026, 3028, 3065, 3078, 3096, 3106, 3108, 3108, 3109, 3112, 3120, 3157, 3183
Zero-point energy: 685 kJ/mol
Entropy at 298.15 K (vibrations below 60 cm^-1 counted as 60): 521.0 J/(mol K)
Rotational constants (GHz): 0.914, 0.532, 0.434